## Computed conformers (gas phase, atoms numbered as in the SMILES, hydrogens last, from a machine-learned potential, ±0.1 kcal/mol)

### COC(=O)CC(C(=O)O)C(=O)O

conformer	shape	relative energy (kcal/mol)
1	C1-O2-C3-O4 1°; O2-C3-C5-C6 171°; C3-C5-C6-C7 -69°; C5-C6-C7-O8 -30°; C6-C7-O9-H19 -11°; hydrogen bond O9-H···O11 1.73 Å	0.00
2	C1-O2-C3-O4 2°; O2-C3-C5-C6 -162°; C3-C5-C6-C7 151°; C5-C6-C7-O8 -53°; C6-C7-O9-H19 -3°; hydrogen bond O9-H···O11 1.66 Å; hydrogen bond O12-H···O4 1.70 Å	0.38
3	C1-O2-C3-O4 -1°; O2-C3-C5-C6 -168°; C3-C5-C6-C7 66°; C5-C6-C7-O8 16°; C6-C7-O9-H19 -178°	1.28
4	C1-O2-C3-O4 2°; O2-C3-C5-C6 -164°; C3-C5-C6-C7 158°; C5-C6-C7-O8 16°; C6-C7-O9-H19 -176°; hydrogen bond O12-H···O4 1.78 Å	2.18
5	C1-O2-C3-O4 0°; O2-C3-C5-C6 -159°; C3-C5-C6-C7 -60°; C5-C6-C7-O8 -49°; C6-C7-O9-H19 -179°	2.42

### COC(=O)C[C@H](C(=O)O)S(C)(=O)=O

conformer	shape	relative energy (kcal/mol)
1	C1-O2-C3-O4 0°; O2-C3-C5-C6 169°; C3-C5-C6-C7 -65°; C5-C6-C7-O8 166°; C6-C7-O9-H20 -178°	0.00
2	C1-O2-C3-O4 0°; O2-C3-C5-C6 -176°; C3-C5-C6-C7 -66°; C5-C6-C7-O8 -42°; C6-C7-O9-H20 178°	0.32
3	C1-O2-C3-O4 -2°; O2-C3-C5-C6 -151°; C3-C5-C6-C7 -158°; C5-C6-C7-O8 168°; C6-C7-O9-H20 -177°	0.92
4	C1-O2-C3-O4 -3°; O2-C3-C5-C6 -27°; C3-C5-C6-C7 -64°; C5-C6-C7-O8 5°; C6-C7-O9-H20 10°; hydrogen bond O9-H···O12 1.86 Å	1.58
5	C1-O2-C3-O4 6°; O2-C3-C5-C6 47°; C3-C5-C6-C7 -170°; C5-C6-C7-O8 8°; C6-C7-O9-H20 10°; hydrogen bond O9-H···O12 1.83 Å	2.05

### COC(=O)C[C@H](C(=O)O)c1ccc([N+](=O)[O-])cc1

conformer	shape	relative energy (kcal/mol)
1	C1-O2-C3-O4 0°; O2-C3-C5-C6 175°; C3-C5-C6-C7 -63°; C5-C6-C7-O8 -29°; C6-C7-O9-H25 178°	0.00
2	C1-O2-C3-O4 1°; O2-C3-C5-C6 172°; C3-C5-C6-C7 -62°; C5-C6-C7-O8 -28°; C6-C7-O9-H25 178°	0.02
3	C1-O2-C3-O4 1°; O2-C3-C5-C6 -157°; C3-C5-C6-C7 -170°; C5-C6-C7-O8 -20°; C6-C7-O9-H25 177°	0.46
4	C1-O2-C3-O4 1°; O2-C3-C5-C6 -156°; C3-C5-C6-C7 -167°; C5-C6-C7-O8 -105°; C6-C7-O9-H25 -178°	1.71
5	C1-O2-C3-O4 0°; O2-C3-C5-C6 175°; C3-C5-C6-C7 -58°; C5-C6-C7-O8 151°; C6-C7-O9-H25 -179°	1.94

### COC(=O)C[C@H](C)C(=O)O

conformer	shape	relative energy (kcal/mol)
1	C1-O2-C3-O4 0°; O2-C3-C5-C6 -169°; C3-C5-C6-C7 -175°; C5-C6-C8-O9 20°; C6-C8-O10-H20 -178°	0.00
2	C1-O2-C3-O4 2°; O2-C3-C5-C6 -170°; C3-C5-C6-C7 69°; C5-C6-C8-O9 146°; C6-C8-O10-H20 -179°	1.18
3	C1-O2-C3-O4 1°; O2-C3-C5-C6 -176°; C3-C5-C6-C7 67°; C5-C6-C8-O9 -30°; C6-C8-O10-H20 178°	1.20
4	C1-O2-C3-O4 0°; O2-C3-C5-C6 -171°; C3-C5-C6-C7 -179°; C5-C6-C8-O9 -157°; C6-C8-O10-H20 178°	1.35
5	C1-O2-C3-O4 -1°; O2-C3-C5-C6 170°; C3-C5-C6-C7 -70°; C5-C6-C8-O9 -128°; C6-C8-O10-H20 178°	1.93